Bond strengths (calculated, isolated molecules, 298.15 K, machine-learned potential, ±0.5 kcal/mol)

COS(=O)(=O)OCC=O:

| bond | radicals formed | bond dissociation enthalpy (kcal/mol) |
| --- | --- | --- |
| C-O | COS([O])(=O)=O + [CH2]C=O | 78.8 |
| C-C | [CH2]OS(=O)(=O)OC + formyl radical, [CH]=O | 81.6 |
| O-S | CO[S](=O)=O + [O]CC=O | 83.5 |
| O-S | methoxy radical, C[O] + O=CCO[S](=O)=O | 83.8 |
| C-O | methyl radical, [CH3] + [O]S(=O)(=O)OCC=O | 88.9 |
| C-H | COS(=O)(=O)OC[C]=O + hydrogen atom, [H] | 89.3 |
| C-H | COS(=O)(=O)O[CH]C=O + hydrogen atom, [H] | 90.1 |
| C-H | [CH2]OS(=O)(=O)OCC=O + hydrogen atom, [H] | 102.1 |

COC(=O)c1ncc(Br)cn1:

| bond | radicals formed | bond dissociation enthalpy (kcal/mol) |
| --- | --- | --- |
| C-Br | COC(=O)c1nc[c]cn1 + bromine atom, [Br] | 82.2 |
| C-O | methyl radical, [CH3] + [O]C(=O)c1ncc(Br)cn1 | 86.7 |
| C-C | CO[C]=O + Brc1cn[c]nc1 | 98.1 |
| C-O | methoxy radical, C[O] + O=[C]c1ncc(Br)cn1 | 99.0 |
| C-H | [CH2]OC(=O)c1ncc(Br)cn1 + hydrogen atom, [H] | 99.2 |
| C-H | COC(=O)c1n[c]c(Br)cn1 + hydrogen atom, [H] | 107.8 |

COC(=O)c1cccc(OC)n1:

| bond | radicals formed | bond dissociation enthalpy (kcal/mol) |
| --- | --- | --- |
| C-O | COC(=O)c1cccc([O])n1 + methyl radical, [CH3] | 75.2 |
| C-O | methyl radical, [CH3] + COc1cccc(C([O])=O)n1 | 87.2 |
| C-H | [CH2]Oc1cccc(C(=O)OC)n1 + hydrogen atom, [H] | 98.5 |
| C-H | [CH2]OC(=O)c1cccc(OC)n1 + hydrogen atom, [H] | 99.0 |
| C-O | methoxy radical, C[O] + COc1cccc([C]=O)n1 | 100.5 |
| C-C | CO[C]=O + COc1ccc[c]n1 | 101.2 |
| C-O | COC(=O)c1ccc[c]n1 + methoxy radical, C[O] | 105.1 |
| C-H | COC(=O)c1c[c]cc(OC)n1 + hydrogen atom, [H] | 112.7 |
| C-H | COC(=O)c1cc[c]c(OC)n1 + hydrogen atom, [H] | 114.8 |
| C-H | COC(=O)c1[c]ccc(OC)n1 + hydrogen atom, [H] | 115.8 |